Enthalpies of homolysis, computed (isolated molecules, 298.15 K, ±0.5 kcal/mol):

**O=C(O)C1CC(S)CO1**

| bond | radicals formed | enthalpy of homolysis (kcal/mol) |
| --- | --- | --- |
| O-H | [O]C(=O)C1CC(S)CO1 + hydrogen atom ([H]) | 110.9 |
| C-O | O=[C]C1CC(S)CO1 + hydroxyl radical ([OH]) | 109.4 |
| C-H | O=C(O)C1[CH]C(S)CO1 + hydrogen atom ([H]) | 98.4 |
| C-H | O=C(O)C1CC(S)[CH]O1 + hydrogen atom ([H]) | 94.3 |
| C-H | O=C(O)C1C[C](S)CO1 + hydrogen atom ([H]) | 93.5 |
| S-H | O=C(O)C1CC([S])CO1 + hydrogen atom ([H]) | 87.8 |
| C-C | O=[C]O + SC1C[CH]OC1 | 86.0 |
| C-H | O=C(O)[C]1CC(S)CO1 + hydrogen atom ([H]) | 84.7 |
| C-S | O=C(O)C1C[CH]CO1 + sulfanyl radical ([SH]) | 72.8 |

**O=C(O)C1CCOC1**

| bond | radicals formed | enthalpy of homolysis (kcal/mol) |
| --- | --- | --- |
| O-H | [O]C(=O)C1CCOC1 + hydrogen atom ([H]) | 109.8 |
| C-O | O=[C]C1CCOC1 + hydroxyl radical ([OH]) | 109.6 |
| C-H | O=C(O)C1[CH]COC1 + hydrogen atom ([H]) | 99.4 |
| C-H | O=C(O)C1C[CH]OC1 + hydrogen atom ([H]) | 94.4 |
| C-H | O=C(O)C1[CH]OCC1 + hydrogen atom ([H]) | 93.1 |
| C-H | O=C(O)[C]1CCOC1 + hydrogen atom ([H]) | 90.5 |
| C-C | O=[C]O + [CH]1CCOC1 | 90.4 |